Computed bond lengths and angles of CC(C)C[SiH2]Cl (gas phase, atoms numbered as in the SMILES, hydrogens last)

bond: length (Å)
C1-C2: 1.524
C2-C3: 1.524
C2-C4: 1.534
C4-Si5: 1.860
Si5-Cl6: 2.057

angle: value (degrees)
C1-C2-C3: 110.5
C1-C2-C4: 111.7
C3-C2-C4: 110.2
C2-C4-Si5: 116.5
C4-Si5-Cl6: 109.2